# Electron affinities of radicals (calculated, gas phase, 298.15 K, from a machine-learned potential, ±0.4 kcal/mol)

radical	anion	electron affinity (kcal/mol)
O=C[C]1CCO1	O=C[C-]1CCO1	26.4
[O]CC1CCO1	[O-]CC1CCO1	46.7
O=C(O)[CH]C1CCO1	O=C(O)[CH-]C1CCO1	48.7
[S]C1CCO1	[S-]C1CCO1	53.5
[C]#CC1CC1C=C	[C-]#CC1CC1C=C	67.9
[O]B(O)C1CCO1	[O-]B(O)C1CCO1	69.2
[C]#CC=CC1CC1OC	[C-]#CC=CC1CC1OC	69.5
[C]#CC=CC1CC1Cc1ccccc1	[C-]#CC=CC1CC1Cc1ccccc1	72.1
[C]#CC=CC1CC1c1ccc(OC)cc1	[C-]#CC=CC1CC1c1ccc(OC)cc1	72.5
[O]C(=O)CC1CCO1	O=C([O-])CC1CCO1	82.7